## Bond dissociation enthalpies (computed, isolated molecules, 298.15 K, ±0.5 kcal/mol)

### N#Cc1ccc(-c2ccno2)cc1

bond,radicals formed,bond dissociation enthalpy (kcal/mol)
C-C,[C]#N + [c]1ccc(-c2ccno2)cc1,133.3
C-C,N#Cc1cc[c]cc1 + [c]1ccno1,126.1
C-H,N#Cc1ccc(-c2[c]cno2)cc1 + [H] (hydrogen atom),121.2
C-H,N#Cc1ccc(-c2c[c]no2)cc1 + [H] (hydrogen atom),117.4
C-H,N#Cc1[c]cc(-c2ccno2)cc1 + [H] (hydrogen atom),114.9
C-H,N#Cc1c[c]c(-c2ccno2)cc1 + [H] (hydrogen atom),113.6

### N#Cc1ccno1

bond,radicals formed,bond dissociation enthalpy (kcal/mol)
C-C,[C]#N + [c]1ccno1,134.1
C-H,N#Cc1[c]cno1 + [H] (hydrogen atom),122.7
C-H,N#Cc1c[c]no1 + [H] (hydrogen atom),118.1

### NC(=O)c1cc(-c2cccs2)no1

bond,radicals formed,bond dissociation enthalpy (kcal/mol)
C-C,NC(=O)c1c[c]no1 + [c]1cccs1,128.8
C-H,NC(=O)c1[c]c(-c2cccs2)no1 + [H] (hydrogen atom),122.6
C-H,NC(=O)c1cc(-c2cc[c]s2)no1 + [H] (hydrogen atom),117.8
C-H,NC(=O)c1cc(-c2c[c]cs2)no1 + [H] (hydrogen atom),116.0
C-H,NC(=O)c1cc(-c2[c]ccs2)no1 + [H] (hydrogen atom),115.8
N-H,[NH]C(=O)c1cc(-c2cccs2)no1 + [H] (hydrogen atom),115.3
C-C,N[C]=O + [c]1cc(-c2cccs2)no1,107.4
C-N,[NH2] (amino radical) + O=[C]c1cc(-c2cccs2)no1,103.2

### NC(=O)c1cc(Br)no1

bond,radicals formed,bond dissociation enthalpy (kcal/mol)
C-H,NC(=O)c1[c]c(Br)no1 + [H] (hydrogen atom),123.9
N-H,[NH]C(=O)c1cc(Br)no1 + [H] (hydrogen atom),115.5
C-C,N[C]=O + Brc1c[c]on1,106.8
C-N,[NH2] (amino radical) + O=[C]c1cc(Br)no1,103.5
C-Br,NC(=O)c1c[c]no1 + [Br] (bromine atom),83.1

### NC(=O)c1cc(C(F)(F)F)no1

bond,radicals formed,bond dissociation enthalpy (kcal/mol)
C-F,NC(=O)c1cc([C](F)F)no1 + [F] (fluorine atom),125.4
C-H,NC(=O)c1[c]c(C(F)(F)F)no1 + [H] (hydrogen atom),124.3
N-H,[NH]C(=O)c1cc(C(F)(F)F)no1 + [H] (hydrogen atom),115.5
C-C,NC(=O)c1c[c]no1 + F[C](F)F,109.8
C-C,N[C]=O + FC(F)(F)c1c[c]on1,107.6
C-N,[NH2] (amino radical) + O=[C]c1cc(C(F)(F)F)no1,103.8

### NC(=O)c1cc(Cl)on1

bond,radicals formed,bond dissociation enthalpy (kcal/mol)
C-H,NC(=O)c1[c]c(Cl)on1 + [H] (hydrogen atom),124.3
N-H,[NH]C(=O)c1cc(Cl)on1 + [H] (hydrogen atom),116.6
C-C,N[C]=O + Clc1c[c]no1,105.8
C-N,[NH2] (amino radical) + O=[C]c1cc(Cl)on1,104.2
C-Cl,NC(=O)c1c[c]on1 + [Cl] (chlorine atom),99.8

### NC(=O)c1cc(F)on1

bond,radicals formed,bond dissociation enthalpy (kcal/mol)
C-F,NC(=O)c1c[c]on1 + [F] (fluorine atom),129.5
C-H,NC(=O)c1[c]c(F)on1 + [H] (hydrogen atom),124.8
N-H,[NH]C(=O)c1cc(F)on1 + [H] (hydrogen atom),116.7
C-C,N[C]=O + Fc1c[c]no1,105.6
C-N,[NH2] (amino radical) + O=[C]c1cc(F)on1,104.3

### NC(=O)c1cc(OC(F)(F)F)on1

bond,radicals formed,bond dissociation enthalpy (kcal/mol)
C-F,NC(=O)c1cc(O[C](F)F)on1 + [F] (fluorine atom),127.3
C-H,NC(=O)c1[c]c(OC(F)(F)F)on1 + [H] (hydrogen atom),124.8
N-H,[NH]C(=O)c1cc(OC(F)(F)F)on1 + [H] (hydrogen atom),116.7
C-O,NC(=O)c1c[c]on1 + [O]C(F)(F)F,113.6
C-C,N[C]=O + FC(F)(F)Oc1c[c]no1,105.9
C-N,[NH2] (amino radical) + O=[C]c1cc(OC(F)(F)F)on1,104.4
C-O,NC(=O)c1cc([O])on1 + F[C](F)F,68.4